# Geometry (calculated, gas phase, Å, at the energy minimum)

## CC(C)(C)[C@H](N)C(=O)NCC(N)=O, C8H17N3O2

Rotational constants (GHz): 1.358, 0.477, 0.452

30
CC(C)(C)[C@H](N)C(=O)NCC(N)=O C8H17N3O2
H -2.776 -0.704 2.130
H 1.284 2.314 -2.355
H -2.599 0.520 -1.390
H 1.099 1.010 -3.551
H -2.445 -2.063 1.036
C -1.302 0.425 0.186
C 1.262 1.234 -2.503
C -2.005 -1.389 1.771
N -2.147 -0.197 -0.837
H 3.882 0.569 -0.530
N 3.014 0.947 -0.861
H 1.096 -1.129 0.267
H -2.885 -0.730 -0.401
H -1.687 -2.003 2.614
O 3.259 -0.045 -2.889
C -0.112 0.086 2.376
H -1.820 1.204 0.755
H -0.274 -2.092 -0.305
H 0.423 -2.398 1.288
H 2.422 1.508 -0.267
C -0.132 1.130 -0.492
C 0.169 -1.617 0.570
H -0.371 -0.089 -2.071
H 0.229 -0.653 3.102
O 0.498 2.025 0.067
C -0.801 -0.627 1.213
H 0.743 0.669 2.043
C 2.615 0.640 -2.116
H -0.802 0.764 2.881
N 0.164 0.692 -1.729

## CS(=O)(=O)CNC(=O)[C@H](N)F, C4H9FN2O3S

Rotational constants (GHz): 1.869, 0.550, 0.540

20
CS(=O)(=O)CNC(=O)[C@H](N)F C4H9FN2O3S
H 0.065 -1.729 0.544
S 1.128 -0.100 1.886
F -0.309 1.642 -2.640
H 0.538 1.681 -0.583
O 1.308 0.070 3.297
C -0.068 1.141 1.365
H 1.038 -2.402 1.886
H -1.031 0.896 1.806
O -1.959 -0.194 -0.194
H 0.313 2.070 1.783
C 0.319 -1.639 1.596
O 2.248 -0.004 0.992
H -0.572 -1.692 2.214
H 0.065 -0.835 -3.534
C -1.083 0.454 -0.729
N -0.027 -0.683 -2.542
N -0.177 1.208 -0.057
H -1.820 0.313 -2.738
H 0.886 -0.605 -2.115
C -0.862 0.407 -2.237

## COC(=O)c1cccc(C(=O)OCCN)c1, C11H13NO4

Rotational constants (GHz): 1.166, 0.231, 0.203

29
COC(=O)c1cccc(C(=O)OCCN)c1 C11H13NO4
N 4.169 2.260 -0.097
O -3.430 -2.691 1.703
C -2.975 -1.733 1.128
H 3.809 1.455 0.398
O 0.072 1.788 -1.169
H -1.699 0.374 -0.112
C 2.618 1.907 -1.933
C 0.606 -2.668 0.510
O 2.055 0.731 -1.316
C 0.271 -0.433 -0.327
H 1.254 -3.516 0.680
C -5.063 -0.709 1.232
C -0.722 -2.717 0.907
C -1.559 -1.624 0.683
O -3.694 -0.646 0.818
H 3.456 1.534 -2.516
H 4.504 2.904 0.605
H -5.126 -0.787 2.314
H 1.871 2.365 -2.576
H -5.513 0.214 0.886
H -5.552 -1.570 0.784
C 3.099 2.874 -0.879
H 2.138 -1.480 -0.421
H 3.502 3.749 -1.391
C 1.106 -1.527 -0.108
C -1.064 -0.480 0.066
C 0.759 0.815 -0.975
H -1.133 -3.592 1.391
H 2.241 3.203 -0.286

## CC(=O)c1ccc2ccc(CN)nc2c1, C12H12N2O

Rotational constants (GHz): 1.236, 0.345, 0.271

27
CC(=O)c1ccc2ccc(CN)nc2c1 C12H12N2O
C -0.102 -0.384 -2.927
H 1.121 0.438 3.825
H -1.847 -3.024 -0.354
C -0.722 -1.230 -0.772
H 1.187 3.298 -1.815
H 0.480 0.899 1.589
C 0.540 0.703 -2.272
H 2.553 2.463 -1.767
H -0.085 -0.436 -4.007
C -0.061 -0.115 -0.211
H 1.972 1.257 -3.742
O -1.182 -1.590 4.192
H -0.016 0.363 5.191
H -0.376 1.358 3.762
C -0.034 0.035 1.193
C -0.727 -1.343 -2.184
C -0.644 -0.891 2.009
N 0.563 0.837 -0.969
H -1.224 -2.182 -2.652
C -0.633 -0.757 3.498
H 0.490 2.172 -3.807
C 1.229 1.757 -3.117
N 1.869 2.844 -2.409
C 0.070 0.427 4.111
C -1.305 -2.008 1.442
C -1.343 -2.173 0.084
H -1.773 -2.716 2.110

## O=CNC(=O)NC(=O)[C@H]1CCSCS1, C7H10N2O3S2

Rotational constants (GHz): 1.496, 0.230, 0.212

24
O=CNC(=O)NC(=O)[C@H]1CCSCS1 C7H10N2O3S2
O 1.610 -3.127 1.757
H -2.930 2.332 0.500
H 0.936 -2.621 -1.296
S -1.428 0.663 1.396
C -0.508 3.281 -0.613
H 0.501 3.684 -0.691
N 1.254 -3.171 -0.505
N 0.832 -1.252 0.763
O 0.303 -0.823 -1.421
H 0.153 1.628 -1.815
C 1.641 -4.490 -0.694
C 1.264 -2.587 0.734
H 1.952 -4.981 0.232
H 0.762 1.386 0.719
H 0.820 -0.874 1.699
H -2.703 2.462 2.249
C -0.515 1.793 -0.970
H -1.506 1.475 -1.293
O 1.625 -5.014 -1.777
H -1.144 3.833 -1.302
C -2.194 2.309 1.300
C 0.360 -0.463 -0.263
C -0.074 0.918 0.191
S -1.010 3.639 1.098

## FC(F)(F)O/C=C(/Oc1ccccc1)C1CC1, C12H11F3O2

Rotational constants (GHz): 1.104, 0.217, 0.204

28
FC(F)(F)O/C=C(/Oc1ccccc1)C1CC1 C12H11F3O2
C -0.159 1.262 -1.656
C -1.304 -1.796 1.576
F 3.411 -3.535 0.356
H -2.715 -0.130 1.130
H -1.318 -1.284 -0.569
H 2.636 -1.191 0.048
H -0.006 0.264 -2.043
H 0.474 3.101 1.116
H -1.442 4.275 -2.546
C -0.498 3.841 -0.665
C -0.957 3.524 -1.941
H -1.129 1.982 -3.423
H -2.052 -2.557 1.420
F 1.750 -4.901 0.486
C 1.601 -1.489 0.120
C 0.118 2.877 0.121
H -0.561 -2.026 2.325
O 1.324 -2.846 -0.002
C 2.128 -3.658 0.708
C 0.589 -0.639 0.275
H -1.214 0.371 2.033
O 0.926 0.689 0.434
H -0.625 4.842 -0.277
C -0.838 -1.028 0.365
C -0.783 2.236 -2.430
C 0.278 1.591 -0.380
C -1.696 -0.359 1.401
F 2.061 -3.418 2.018